## Electron affinities of radicals, computed (gas phase, 298.15 K, machine-learned potential, ±0.02 eV)

radical	anion	electron affinity (eV)
N#CCC(=O)[CH]B(O)O	N#CCC(=O)[CH-]B(O)O	3.165
N#C[CH]C(=O)CB(O)O	N#C[CH-]C(=O)CB(O)O	3.297
N#C[CH]C(=O)CC#N	N#C[CH-]C(=O)CC#N	3.490
N#CCC(=O)CB([O])O	N#CCC(=O)CB([O-])O	3.536
N#C[CH]C(=O)C(F)(F)F	N#C[CH-]C(=O)C(F)(F)F	3.624